Heats of reaction (calculated, isolated molecules, 298.15 K, ±2 kJ/mol)

reaction	reaction enthalpy (kJ/mol)	Gibbs energy of reaction (kJ/mol)
C=C=CC(C)(C)C + ClCl → C=C=CC(C)(C)CCl + Cl	-119.0	-116.3
C=C=CC(C)(C)C + BrBr → CC(C)(C)C=C(Br)CBr	-146.3	-97.3
C=C=CC(C)(C)C + O → CC(C)(C)C=CCO	-76.0	-29.1
C=C=CC(C)(C)C + C → C=C=CC(C)C + CC	22.2	17.0